Calculated proton affinities (gas phase, 298.15 K, ±0.02 eV)

**O=CC1CC1=O**

ion formed: atom | proton affinity (eV)
O=CC1CC1=[OH+]: O | 7.809

**C#CCC1CCC1=O**

C#CCC1CCC1=[OH+]: O | 8.634

**C=C(C)C1CCC1=O**

C=C(C)C1CCC1=[OH+]: O | 8.539

**C=CC1CCC1=O**

C=CC1CCC1=[OH+]: O | 8.469

**C=CCC1CCC1=O**

C=CCC1CCC1=[OH+]: O | 8.704

**CC#CC1CCC1=O**

CC#CC1CCC1=[OH+]: O | 8.536